## Calculated enthalpies of isomers (isolated molecules, 298.15 K)

### C8H15O2P (±0.9 kJ/mol)

isomer: enthalpy above the lowest of these (kJ/mol)
- COC(=O)[C@H]1CC[C@@H]1P(C)C: 0.0
- COC(=O)[C@H]1CC[C@H]1P(C)C: 2.7

### C13H22BrN3 (±1.1 kJ/mol)

- Br[C@H]1CCC[C@H](/C=N/[C@@H]2C[C@@H]3CCN[C@@H]3N2)C1: 0.0
- Br[C@H]1CCC[C@H](/C=N\[C@@H]2C[C@@H]3CCN[C@@H]3N2)C1: 30.0
- Br[C@H]1CCC[C@@H](/C=N/[C@@H]2C[C@@H]3CCN[C@H]3N2)C1: 54.1
- Br[C@H]1CCC[C@H](/C=N\[C@@H]2C[C@H]3CCN[C@@H]3N2)C1: 79.0

### C10H10NO2P (±3 kJ/mol)

- N#Cc1ccc(C[P@H]CC(=O)O)cc1: 0.0
- CC#CC[P@H]c1ccc([N+](=O)[O-])cc1: 460.4
- C#CCC[P@H]c1ccc([N+](=O)[O-])cc1: 477.4

### C17H27N3O2S2 (±4 kJ/mol)

- CC(C)(C)[C@H]1CC[C@H]2SCN[C@H](S(=O)(=O)Nc3ccccc3N)[C@@H]21: 0.0
- CS[C@]1(SCCCn2cccn2)C[C@H]2CCO[C@H]2[C@@H](NC(C)=O)C1: 21.8

### C13H18O2S2 (±1.1 kJ/mol)

- C#CS[C@]12COCC[C@H]1[C@@H](C(C)=O)[C@H](SC)C2: 0.0
- C#CS[C@]12COCC[C@H]1[C@H](C(C)=O)[C@@H](SC)C2: 5.7
- C#CS[C@]12COCC[C@H]1[C@@H](C(C)=O)[C@@H](SC)C2: 14.8
- C#CS[C@]12COCC[C@H]1[C@H](C(C)=O)[C@H](SC)C2: 24.5

### C8H11BrN4O4 (±1.1 kJ/mol)

- N[C@H](CCO[C@H](O)c1ccnc(Br)n1)[N+](=O)[O-]: 0.0
- N[C@H](CCO[C@@H](O)c1ccnc(Br)n1)[N+](=O)[O-]: 8.6